**Reaction thermochemistry (computed, isolated molecules, 298.15 K, from a machine-learned potential, ±2 kJ/mol)**

reaction: type; heat of reaction (kJ/mol)
- ON=CC=CCS + O -> O=CC=CCS + NO: reverse of the oxime formation; 58
- OC=CC(S)Cl + Cl -> OC=CCS + ClCl: reverse of the chlorination of a saturated carbon; 110
- OC(CS)CS -> SC=CCS + O: reverse of the addition of water to the C=C bond; 50